# Enthalpies of isomers, computed (isolated molecules, 298.15 K, machine-learned potential, ±1 kJ/mol)

## C13H15N3O

isomer: ΔH relative to the lowest isomer listed (kJ/mol)
CC(C)(C)c1cc2cc(/C=N/O)cnc2cn1: 0
CC(C)(C)c1cc2cc(/C=N\O)cnc2cn1: 8

## C9H9NO

C=Cc1cccc(/C=N/O)c1: 0
C=Cc1cccc(/C=N\O)c1: 9

## C11H20OSi

C[Si](C)(C)[C@H]1C=C[C@H](CCO)C=C1: 0
C[Si](C)(C)[C@H]1C=C[C@@H](CCO)C=C1: 1